Calculated conformers (gas phase, atoms numbered as in the SMILES, hydrogens last, machine-learned potential, ±0.4 kJ/mol)

CO[C@H]1CC[C@@H](C(C)C)C1

conformer,shape,ΔE (kJ/mol)
1,C1-O2-C3-C4 175°; C5-C6-C7-C8 176°,0.0
2,C1-O2-C3-C4 73°; C5-C6-C7-C8 178°,0.4
3,C1-O2-C3-C4 170°; C5-C6-C7-C8 -65°,2.0
4,C1-O2-C3-C4 77°; C5-C6-C7-C8 -66°,2.4
5,C1-O2-C3-C4 175°; C5-C6-C7-C8 59°,4.7

CS(=O)(=O)/C=N\Cc1cccs1

conformer,shape,ΔE (kJ/mol)
1,C1-S2-C5-N6 -92°; C5-N6-C7-C8 74°; N6-C7-C8-C9 -130°,0.0
2,C1-S2-C5-N6 177°; C5-N6-C7-C8 -112°; N6-C7-C8-C9 94°,3.8
3,C1-S2-C5-N6 -90°; C5-N6-C7-C8 76°; N6-C7-C8-C9 40°,4.0
4,C1-S2-C5-N6 69°; C5-N6-C7-C8 -105°; N6-C7-C8-C9 -21°,4.5

CC(=O)c1ccc2cc(N(C)C)oc2c1

conformer,shape,ΔE (kJ/mol)
1,C1-C2-C4-C5 0°; C8-C9-N10-C11 148°,0.0
2,C1-C2-C4-C5 -179°; C8-C9-N10-C11 146°,1.4